Computed conformers of FC(F)(F)O/C=C\C=C\Cc1ccccc1 (gas phase, atoms numbered as in the SMILES, hydrogens last, ±0.4 kJ/mol)

conformer: shape, relative energy (kJ/mol)
1: F1-C2-O5-C6 60°; C2-O5-C6-C7 -179°; C6-C7-C8-C9 -180°; C8-C9-C10-C11 0°; C9-C10-C11-C12 89°, 0.0
2: F1-C2-O5-C6 -60°; C2-O5-C6-C7 168°; C6-C7-C8-C9 -180°; C8-C9-C10-C11 120°; C9-C10-C11-C12 118°, 0.4
3: F1-C2-O5-C6 180°; C2-O5-C6-C7 179°; C6-C7-C8-C9 -180°; C8-C9-C10-C11 121°; C9-C10-C11-C12 -79°, 0.8
4: F1-C2-O5-C6 -60°; C2-O5-C6-C7 166°; C6-C7-C8-C9 13°; C8-C9-C10-C11 1°; C9-C10-C11-C12 89°, 11.1